Computed bond strengths of C=COCC(=C)S (isolated molecules, 298.15 K, ±1.8 kJ/mol)

bond: radicals formed | bond dissociation enthalpy (kJ/mol)
- C-H: [CH]=COCC(=C)S + [H] (hydrogen atom) | 472.1
- C-H: [CH]=C(S)COC=C + [H] (hydrogen atom) | 468.0
- C-H: C=[C]OCC(=C)S + [H] (hydrogen atom) | 458.8
- C-O: [CH]=C (vinyl radical) + C=C(S)C[O] | 420.0
- C-C: [CH2]OC=C + C=[C]S | 393.3
- C-S: C=[C]COC=C + [SH] (sulfanyl radical) | 361.3
- C-H: C=CO[CH]C(=C)S + [H] (hydrogen atom) | 358.3
- S-H: C=COCC(=C)[S] + [H] (hydrogen atom) | 338.4
- C-O: C=C[O] + [CH2]C(=C)S | 220.7